## Computed electron affinities of radicals (isolated molecules, 298.15 K, ±1.9 kJ/mol)

radical,anion,electron affinity (kJ/mol)
[O]C(=O)c1nnc[nH]1,O=C([O-])c1nnc[nH]1,408
O=C(O)C1=NN=C[N]1,O=C(O)c1nnc[n-]1,422
[O]C(=O)c1nnco1,O=C([O-])c1nnco1,412
[O]C(=O)c1nncs1,O=C([O-])c1nncs1,409
[O]C(=O)c1nnno1,O=C([O-])c1nnno1,452